# Reaction energies (computed, isolated molecules, 298.15 K, machine-learned potential, ±3 kJ/mol)

reaction: type | ΔH (kJ/mol)
COCC(C=O)CC(=O)O + methane, C = acetic acid, CC(=O)O + COCC(C)C=O: exchange of groups with methane | 14.3
COCC(C=O)CC(=O)O = COCC(C)C=O + carbon dioxide, O=C=O: loss of carbon dioxide | -23.7
COCCC(C)C=O + methylamine, CN = CN=CC(C)CCOC + water, O: imine formation with methylamine | -17.7
COCCC(C)C=O + chlorine, ClCl = COCCC(C)(Cl)C=O + hydrogen chloride, Cl: chlorination of a saturated carbon | -130.8
COCCC(C=O)COC + hydroxylamine, NO = COCCC(C=NO)COC + water, O: oxime formation | -48.5
COCCC(C=O)COC + hydrogen cyanide, C#N = COCCC(COC)C(O)C#N: addition of hydrogen cyanide to the carbonyl group | -67.3